# Heats of reaction (calculated, gas phase, 298.15 K, from a machine-learned potential, ±0.8 kcal/mol)

reaction: ΔH (kcal/mol), ΔG (kcal/mol)
O=C(c1ccc([N+](=O)[O-])cc1)C1CC1 + C = Cc1ccc([N+](=O)[O-])cc1 + O=CC1CC1: 8.3, 5.1
O=C(c1ccc([N+](=O)[O-])cc1)C1CC1 + [H][H] = O=[N+]([O-])c1ccc(C(O)C2CC2)cc1: -11.9, -3.3
O=C(c1ccc([N+](=O)[O-])cc1)C1CC1 + CO = COC(O)(c1ccc([N+](=O)[O-])cc1)C1CC1: -7.1, 6.1
O=C(c1ccc([N+](=O)[O-])cc1)C1CC1 + 3 [H][H] = Nc1ccc(C(=O)C2CC2)cc1 + 2 O: -111.9, -108.6
O=C(c1ccc([N+](=O)[O-])cc1)C1CC1 + [H][H] = CCCC(=O)c1ccc([N+](=O)[O-])cc1: -34.3, -26.7
O=C(c1ccc([N+](=O)[O-])cc1)C1CC1 + CN = CN=C(c1ccc([N+](=O)[O-])cc1)C1CC1 + O: 1.2, 2.4
O=C(c1ccc([N+](=O)[O-])cc1)C1CC1 + C#N = N#CC(O)(c1ccc([N+](=O)[O-])cc1)C1CC1: -6.5, 4.9
O=C(c1ccc([N+](=O)[O-])cc1)C1CC1 + O[N+](=O)[O-] = O=C(c1ccc([N+](=O)[O-])cc1[N+](=O)[O-])C1CC1 + O: -23.0, -21.4
CS(=O)(=O)CC(CC=O)c1ccncc1 + NO = CS(=O)(=O)CC(CC=NO)c1ccncc1 + O: -11.7, -10.3
CS(=O)(=O)CC(CC=O)c1ccncc1 + CO = COC(O)CC(CS(C)(=O)=O)c1ccncc1: -11.8, 0.5
CS(=O)(=O)CC(CC=O)c1ccncc1 + OO = CS(=O)(=O)CC(CC(=O)O)c1ccncc1 + O: -87.9, -86.6
CS(=O)(=O)CC(CC=O)c1ccncc1 + CN = CN=CCC(CS(C)(=O)=O)c1ccncc1 + O: -4.4, -3.2
CS(=O)(=O)CC(CC=O)c1ccncc1 + C#N = CS(=O)(=O)CC(CC(O)C#N)c1ccncc1: -14.7, -2.9
CS(=O)(=O)CC(CC=O)c1ccncc1 + C = C=O + CCC(CS(C)(=O)=O)c1ccncc1: 9.6, 7.9
CS(=O)(=O)CC(CC=O)c1ccncc1 + [H][H] = CS(=O)(=O)CC(CCO)c1ccncc1: -17.3, -9.0
CS(=O)(=O)CC(CC=O)c1ccncc1 + ClCl = CS(=O)(=O)CC(CC=O)c1ccncc1Cl + Cl: -28.4, -27.9
CC(=O)OC=CC(=O)O + Br = CC(=O)OCC(Br)C(=O)O: -10.9, -0.1
CC(=O)OC=CC(=O)O + BrBr = CC(=O)OC(Br)C(Br)C(=O)O: -20.9, -9.4
CC(=O)OC=CC(=O)O + O = CC(=O)O + O=C(O)C=CO: -8.6, -8.8
CC(=O)OC=CC(=O)O + Br = CC(=O)OC(Br)CC(=O)O: -12.6, -1.7
CC(=O)OC=CC(=O)O + C = CC=COC(C)=O + O=CO: 9.6, 7.2
CC(=O)OC=CC(=O)O + Cl = CC(=O)OCC(Cl)C(=O)O: -8.4, 2.4
CC(=O)OC=CC(=O)O + O = CC(=O)OC(O)CC(=O)O: -17.3, -5.7
CC(=O)OC=CC(=O)O + O = CC(=O)OCC(O)C(=O)O: -9.1, 3.1
COC(=O)CN=C(CP(C)C)OC + O = CO + COC(CP(C)C)=NCC(=O)O: 3.6, 2.2
COC(=O)CN=C(CP(C)C)OC + C = COC(=O)CN=C(C)OC + CP(C)C: 2.5, 0.3
COC(=O)CN=C(CP(C)C)OC + [H][H] = COC(=O)CNC(CP(C)C)OC: -11.9, -3.2
COC(=O)CN=C(CP(C)C)OC + ClCl = COC(=O)C(Cl)N=C(CP(C)C)OC + Cl: -26.6, -26.1
COC(=O)CN=C(CP(C)C)OC + C = CCP(C)C + COC=NCC(=O)OC: 9.5, 6.2
COC(=O)CN=C(CP(C)C)OC + ClCl = COC(=O)CN=C(CP(C)C)OCCl + Cl: -27.7, -26.9